Isomers (calculated, isolated molecules, 298.15 K, from a machine-learned potential, ±0.9 kJ/mol)

C10H18O2Si

| isomer | relative enthalpy (kJ/mol) |
| --- | --- |
| CC(=O)C[C@@H](C=O)/C=C\[Si](C)(C)C | 4.7 |
| CC(=O)C[C@@H](C=O)/C=C/[Si](C)(C)C | 0.0 |

C2H3N5O3

| isomer | relative enthalpy (kJ/mol) |
| --- | --- |
| O/N=C/N(O)c1nnon1 | 0.9 |
| O/N=C\N(O)c1nnon1 | 0.0 |